## Computed vibrations (isolated molecules, harmonic)

### CC(=O)CCNC(=O)CN(C)C, C8H16N2O2

Harmonic vibrations (cm^-1): 27, 33, 50, 84, 91, 105, 136, 149, 227, 250, 263, 301, 324, 368, 395, 399, 454, 479, 503, 582, 610, 678, 687, 766, 840, 879, 898, 960, 979, 1008, 1025, 1070, 1074, 1113, 1124, 1143, 1181, 1201, 1209, 1233, 1266, 1305, 1312, 1322, 1378, 1389, 1408, 1410, 1445, 1453, 1466, 1474, 1477, 1486, 1487, 1491, 1505, 1506, 1518, 1560, 1737, 1768, 2955, 2959, 2988, 3035, 3044, 3075, 3079, 3082, 3083, 3085, 3114, 3127, 3130, 3136, 3164, 3601
Zero-point energy: 638 kJ/mol
Entropy at 298.15 K (vibrations below 60 cm^-1 counted as 60): 497.5 J/(mol K)
Rotational constants (GHz): 1.296, 0.577, 0.468

### N#CCCC=C=CCc1ccccc1, C13H13N

Harmonic vibrations (cm^-1): 26, 33, 50, 81, 106, 129, 179, 201, 258, 296, 335, 348, 374, 411, 472, 527, 547, 580, 628, 638, 708, 715, 760, 822, 832, 864, 876, 886, 916, 944, 958, 993, 1006, 1009, 1018, 1037, 1051, 1077, 1104, 1155, 1171, 1195, 1202, 1211, 1232, 1251, 1293, 1329, 1343, 1365, 1369, 1382, 1457, 1474, 1484, 1489, 1491, 1534, 1633, 1653, 2024, 2296, 3035, 3042, 3067, 3084, 3108, 3118, 3138, 3149, 3162, 3179, 3188, 3196, 3206
Zero-point energy: 583 kJ/mol
Entropy at 298.15 K (vibrations below 60 cm^-1 counted as 60): 482.6 J/(mol K)
Rotational constants (GHz): 1.314, 0.386, 0.328

### O=[N+]([O-])/C=C\Cl, C2H2ClNO2

Harmonic vibrations (cm^-1): 20, 186, 336, 367, 594, 678, 747, 813, 828, 943, 988, 1230, 1346, 1394, 1583, 1668, 3212, 3259
Zero-point energy: 121 kJ/mol
Entropy at 298.15 K (vibrations below 60 cm^-1 counted as 60): 325.7 J/(mol K)
Rotational constants (GHz): 8.084, 1.797, 1.478

### C1C[C@H]2OCSC[C@H]2CN1, C7H13NOS

Harmonic vibrations (cm^-1): 83, 140, 172, 202, 301, 306, 334, 384, 429, 471, 546, 596, 646, 725, 761, 776, 818, 844, 891, 908, 959, 978, 991, 1002, 1061, 1077, 1109, 1117, 1142, 1168, 1197, 1222, 1255, 1258, 1271, 1327, 1340, 1349, 1359, 1372, 1384, 1394, 1404, 1418, 1470, 1471, 1488, 1494, 1502, 1504, 3017, 3020, 3022, 3029, 3039, 3046, 3052, 3081, 3085, 3099, 3113, 3119, 3500
Zero-point energy: 530 kJ/mol
Entropy at 298.15 K (vibrations below 60 cm^-1 counted as 60): 387.7 J/(mol K)
Rotational constants (GHz): 2.382, 0.865, 0.717